Enthalpies of homolysis, calculated (isolated molecules, 298.15 K, some bonds left out, ±0.5 kcal/mol)

**OCc1nnno1**

| bond | radicals formed | enthalpy of homolysis (kcal/mol) |
| --- | --- | --- |
| C-O | hydroxyl radical, [OH] + [CH2]c1nnno1 | 83.9 |
| O-H | [O]Cc1nnno1 + hydrogen atom, [H] | 108.0 |
| C-H | O[CH]c1nnno1 + hydrogen atom, [H] | 82.8 |

**N#CCCCCC#N**

| bond | radicals formed | enthalpy of homolysis (kcal/mol) |
| --- | --- | --- |
| C-C | [C]#N + [CH2]CCCC#N | 120.8 |
| C-C | [CH2]C#N + [CH2]CCC#N | 83.5 |
| C-C | [CH2]CC#N + [CH2]CC#N | 92.0 |
| C-H | N#C[CH]CCCC#N + hydrogen atom, [H] | 92.6 |
| C-H | N#CC[CH]CCC#N + hydrogen atom, [H] | 100.5 |

**CSCCCSC**

| bond | radicals formed | enthalpy of homolysis (kcal/mol) |
| --- | --- | --- |
| C-S | methyl radical, [CH3] + CSCCC[S] | 70.6 |
| C-S | C[S] + [CH2]CCSC | 73.1 |
| C-C | [CH2]SC + [CH2]CSC | 81.0 |
| C-H | [CH2]SCCCSC + hydrogen atom, [H] | 93.1 |
| C-H | CS[CH]CCSC + hydrogen atom, [H] | 92.9 |
| C-H | CSC[CH]CSC + hydrogen atom, [H] | 96.6 |

**NC1NCCC1C=NO**

| bond | radicals formed | enthalpy of homolysis (kcal/mol) |
| --- | --- | --- |
| C-N | amino radical, [NH2] + ON=CC1[CH]NCC1 | 81.2 |
| C-C | NC1[CH]CCN1 + [CH]=NO | 95.5 |
| N-O | [N]=CC1CCNC1N + hydroxyl radical, [OH] | 61.1 |
| N-H | [NH]C1NCCC1C=NO + hydrogen atom, [H] | 100.8 |
| C-H | N[C]1NCCC1C=NO + hydrogen atom, [H] | 90.3 |
| N-H | NC1[N]CCC1C=NO + hydrogen atom, [H] | 94.5 |
| C-H | NC1N[CH]CC1C=NO + hydrogen atom, [H] | 91.0 |
| C-H | NC1NC[CH]C1C=NO + hydrogen atom, [H] | 98.4 |
| C-H | NC1NCC[C]1C=NO + hydrogen atom, [H] | 84.6 |
| C-H | NC1NCCC1[C]=NO + hydrogen atom, [H] | 103.7 |
| O-H | NC1NCCC1C=N[O] + hydrogen atom, [H] | 83.7 |

**N=C=NCC1CC1**

| bond | radicals formed | enthalpy of homolysis (kcal/mol) |
| --- | --- | --- |
| C-N | [N]=C=N + [CH2]C1CC1 | 72.1 |
| C-C | [CH2]N=C=N + [CH]1CC1 | 91.9 |
| N-H | [N]=C=NCC1CC1 + hydrogen atom, [H] | 88.4 |
| C-H | N=C=N[CH]C1CC1 + hydrogen atom, [H] | 90.2 |
| C-H | N=C=NC[C]1CC1 + hydrogen atom, [H] | 107.8 |
| C-H | N=C=NCC1[CH]C1 + hydrogen atom, [H] | 109.2 |

**N#CC1CCC(Cl)C1**

| bond | radicals formed | enthalpy of homolysis (kcal/mol) |
| --- | --- | --- |
| C-C | [C]#N + ClC1C[CH]CC1 | 117.3 |
| C-Cl | N#CC1C[CH]CC1 + chlorine atom, [Cl] | 82.6 |
| C-H | N#C[C]1CCC(Cl)C1 + hydrogen atom, [H] | 88.7 |
| C-H | N#CC1[CH]CC(Cl)C1 + hydrogen atom, [H] | 98.2 |
| C-H | N#CC1C[CH]C(Cl)C1 + hydrogen atom, [H] | 96.2 |
| C-H | N#CC1CC[C](Cl)C1 + hydrogen atom, [H] | 95.9 |
| C-H | N#CC1[CH]C(Cl)CC1 + hydrogen atom, [H] | 98.1 |

**C=C(O)CCC(C)=O**

| bond | radicals formed | enthalpy of homolysis (kcal/mol) |
| --- | --- | --- |
| C-O | C=[C]CCC(C)=O + hydroxyl radical, [OH] | 111.7 |
| C-C | C=[C]O + [CH2]CC(C)=O | 103.9 |
| C-C | [CH2]C(=C)O + [CH2]C(C)=O | 74.2 |
| C-C | [CH2]CC(=C)O + acetyl radical, C[C]=O | 86.2 |
| C-C | C=C(O)CC[C]=O + methyl radical, [CH3] | 86.3 |
| C-H | [CH]=C(O)CCC(C)=O + hydrogen atom, [H] | 115.0 |
| O-H | C=C([O])CCC(C)=O + hydrogen atom, [H] | 85.0 |
| C-H | C=C(O)[CH]CC(C)=O + hydrogen atom, [H] | 90.7 |
| C-H | C=C(O)C[CH]C(C)=O + hydrogen atom, [H] | 91.7 |
| C-H | [CH2]C(=O)CCC(=C)O + hydrogen atom, [H] | 96.5 |

**CC(C)(CN)C[N+](=O)[O-]**

| bond | radicals formed | enthalpy of homolysis (kcal/mol) |
| --- | --- | --- |
| C-C | methyl radical, [CH3] + C[C](CN)C[N+](=O)[O-] | 88.4 |
| C-C | C[C](C)C[N+](=O)[O-] + [CH2]N | 80.6 |
| C-N | [CH2]C(C)(C)C[N+](=O)[O-] + amino radical, [NH2] | 88.5 |
| C-C | C[C](C)CN + [CH2][N+](=O)[O-] | 90.5 |
| C-H | [CH2]C(C)(CN)C[N+](=O)[O-] + hydrogen atom, [H] | 102.4 |
| C-H | CC(C)([CH]N)C[N+](=O)[O-] + hydrogen atom, [H] | 94.9 |
| N-H | CC(C)(C[NH])C[N+](=O)[O-] + hydrogen atom, [H] | 100.2 |
| C-H | CC(C)([CH][N+](=O)[O-])CN + hydrogen atom, [H] | 99.3 |
| C-N | [CH2]C(C)(C)CN + O=[N+][O-] | 64.2 |